Calculated tautomeric equilibria (isolated molecules, 298.15 K, from a machine-learned potential, ±0.5 kcal/mol)

tautomer A: tautomer B | ΔH (A to B) (kcal/mol) | ΔG (A to B) (kcal/mol)
CSCN=C(O)OCSC: CSCNC(=O)OCSC | -19.4 | -19.6
N=C(O)C1CN(C(=N)O)CCO1: NC(=O)C1CN(C(N)=O)CCO1 | -29.3 | -28.7
N=C(O)C1CN(C(N)=O)CCO1: NC(=O)C1CN(C(N)=O)CCO1 | -12.9 | -13.3
N=C(O)N1CCOC(=C(N)O)C1: NC(=O)C1CN(C(N)=O)CCO1 | -41.3 | -41.2
N=C(O)N1CCOC(C(N)=O)C1: NC(=O)C1CN(C(N)=O)CCO1 | -16.5 | -15.6
CC(O)=C1CC1N(C)C: CC(=O)C1CC1N(C)C | -23.6 | -23.5
C=C(O)C1CC1N(C)C: CC(=O)C1CC1N(C)C | -10.6 | -12.0